Calculated bond strengths (gas phase, 298.15 K, ±2 kJ/mol):

**O=Cc1cccnc1S**

bond	radicals formed	bond dissociation enthalpy (kJ/mol)
C-H	O=Cc1c[c]cnc1S + hydrogen atom, [H]	479.0
C-H	O=Cc1[c]ccnc1S + hydrogen atom, [H]	470.8
C-H	O=Cc1cc[c]nc1S + hydrogen atom, [H]	449.5
C-C	formyl radical, [CH]=O + Sc1[c]cccn1	412.5
C-H	O=[C]c1cccnc1S + hydrogen atom, [H]	380.9
S-H	O=Cc1cccnc1[S] + hydrogen atom, [H]	359.2
C-S	O=Cc1[c]nccc1 + sulfanyl radical, [SH]	354.2

**OCc1cccnc1O**

bond	radicals formed	bond dissociation enthalpy (kJ/mol)
C-O	OCc1[c]nccc1 + hydroxyl radical, [OH]	482.0
C-H	OCc1c[c]cnc1O + hydrogen atom, [H]	478.9
C-H	OCc1[c]ccnc1O + hydrogen atom, [H]	475.0
C-H	OCc1cc[c]nc1O + hydrogen atom, [H]	456.4
O-H	[O]Cc1cccnc1O + hydrogen atom, [H]	437.9
C-C	[CH2]O + Oc1[c]cccn1	425.4
O-H	[O]c1ncccc1CO + hydrogen atom, [H]	395.9
C-H	O[CH]c1cccnc1O + hydrogen atom, [H]	345.0
C-O	hydroxyl radical, [OH] + [CH2]c1cccnc1O	339.2